Conformers of CCOCOCc1ccc(F)cc1, calculated (gas phase, atoms numbered as in the SMILES, hydrogens last, from a machine-learned potential, ±0.4 kJ/mol)

{"conformer": "1", "shape": "C1-C2-O3-C4 180°; C2-O3-C4-O5 67°; O3-C4-O5-C6 66°; C4-O5-C6-C7 70°; O5-C6-C7-C8 -123°", "relative_energy_kj_per_mol": 0.00}
{"conformer": "2", "shape": "C1-C2-O3-C4 180°; C2-O3-C4-O5 -69°; O3-C4-O5-C6 -67°; C4-O5-C6-C7 -180°; O5-C6-C7-C8 136°", "relative_energy_kj_per_mol": 3.57}
{"conformer": "3", "shape": "C1-C2-O3-C4 85°; C2-O3-C4-O5 71°; O3-C4-O5-C6 65°; C4-O5-C6-C7 67°; O5-C6-C7-C8 -124°", "relative_energy_kj_per_mol": 4.29}
{"conformer": "4", "shape": "C1-C2-O3-C4 -96°; C2-O3-C4-O5 69°; O3-C4-O5-C6 66°; C4-O5-C6-C7 66°; O5-C6-C7-C8 -119°", "relative_energy_kj_per_mol": 4.46}
{"conformer": "5", "shape": "C1-C2-O3-C4 -94°; C2-O3-C4-O5 69°; O3-C4-O5-C6 68°; C4-O5-C6-C7 -178°; O5-C6-C7-C8 -70°", "relative_energy_kj_per_mol": 6.03}